Conformers of C=CCC[SiH2]CO (computed, isolated molecules, atoms numbered as in the SMILES, hydrogens last, ±0.1 kcal/mol)

{"conformer": "1", "shape": "C1-C2-C3-C4 126°; C2-C3-C4-Si5 -73°; C3-C4-Si5-C6 74°; C4-Si5-C6-O7 -76°; Si5-C6-O7-H19 53°", "relative_energy_kcal_per_mol": 0.00}
{"conformer": "2", "shape": "C1-C2-C3-C4 -120°; C2-C3-C4-Si5 180°; C3-C4-Si5-C6 69°; C4-Si5-C6-O7 -58°; Si5-C6-O7-H19 -176°", "relative_energy_kcal_per_mol": 0.04}
{"conformer": "3", "shape": "C1-C2-C3-C4 1°; C2-C3-C4-Si5 -179°; C3-C4-Si5-C6 -179°; C4-Si5-C6-O7 -57°; Si5-C6-O7-H19 -178°", "relative_energy_kcal_per_mol": 0.05}
{"conformer": "4", "shape": "C1-C2-C3-C4 -117°; C2-C3-C4-Si5 -177°; C3-C4-Si5-C6 -58°; C4-Si5-C6-O7 -57°; Si5-C6-O7-H19 -63°", "relative_energy_kcal_per_mol": 0.45}
{"conformer": "5", "shape": "C1-C2-C3-C4 -118°; C2-C3-C4-Si5 -179°; C3-C4-Si5-C6 178°; C4-Si5-C6-O7 -63°; Si5-C6-O7-H19 -62°", "relative_energy_kcal_per_mol": 0.60}